Computed conformers (isolated molecules, atoms numbered as in the SMILES, hydrogens last, ±0.4 kJ/mol):

OCN1CN[C@H]2[C@@H](NO)[C@H](NC[C@H]3Cc4ccccc43)CC[C@H]21

conformer	shape	ΔE (kJ/mol)
1	H24-O1-C2-N3 -51°; O1-C2-N3-C4 172°; C6-C7-N8-O9 -53°; C7-N8-O9-H33 -126°; C7-C10-N11-C12 162°; N5 on C6 axial; N8 on C7 equatorial; N11 on C10 equatorial; N3 on C23 equatorial	0.0
2	H24-O1-C2-N3 -50°; O1-C2-N3-C4 -72°; C6-C7-N8-O9 -61°; C7-N8-O9-H33 -124°; C7-C10-N11-C12 164°	3.9
3	H24-O1-C2-N3 -52°; O1-C2-N3-C4 173°; C6-C7-N8-O9 -168°; C7-N8-O9-H33 -50°; C7-C10-N11-C12 -77°; N5 on C6 axial; N8 on C7 equatorial; N11 on C10 equatorial; N3 on C23 equatorial; hydrogen bond O9-H···N11 1.88 Å	6.8
4	H24-O1-C2-N3 -74°; O1-C2-N3-C4 70°; C6-C7-N8-O9 -45°; C7-N8-O9-H33 88°; C7-C10-N11-C12 178°; N5 on C6 axial; N8 on C7 equatorial; N11 on C10 equatorial; N3 on C23 equatorial	11.2
5	H24-O1-C2-N3 -74°; O1-C2-N3-C4 70°; C6-C7-N8-O9 -85°; C7-N8-O9-H33 130°; C7-C10-N11-C12 -70°; N5 on C6 axial; N8 on C7 equatorial; N11 on C10 equatorial; N3 on C23 equatorial; hydrogen bond N8-H···N11 2.25 Å	12.3

CC(=O)N[C@H]1O[C@H]1Oc1ccccc1

conformer	shape	ΔE (kJ/mol)
1	C1-C2-N4-C5 -175°; C2-N4-C5-O6 113°; O6-C7-O8-C9 -85°; C7-O8-C9-C10 -161°	0.0
2	C1-C2-N4-C5 -174°; C2-N4-C5-O6 111°; O6-C7-O8-C9 -85°; C7-O8-C9-C10 20°	0.0
3	C1-C2-N4-C5 -175°; C2-N4-C5-O6 114°; O6-C7-O8-C9 -85°; C7-O8-C9-C10 21°	0.1
4	C1-C2-N4-C5 10°; C2-N4-C5-O6 94°; O6-C7-O8-C9 -86°; C7-O8-C9-C10 -161°	7.3

N[C@H](O)/C=C/C=O

conformer	shape	ΔE (kJ/mol)
1	H8-N1-C2-O3 -52°; N1-C2-O3-H11 -63°; N1-C2-C4-C5 134°; C4-C5-C6-O7 179°	0.0
2	H8-N1-C2-O3 -69°; N1-C2-O3-H11 64°; N1-C2-C4-C5 -18°; C4-C5-C6-O7 -179°	1.1
3	H8-N1-C2-O3 -169°; N1-C2-O3-H11 44°; N1-C2-C4-C5 -111°; C4-C5-C6-O7 -180°	2.0
4	H8-N1-C2-O3 166°; N1-C2-O3-H11 -42°; N1-C2-C4-C5 128°; C4-C5-C6-O7 -180°	4.6
5	H8-N1-C2-O3 -61°; N1-C2-O3-H11 174°; N1-C2-C4-C5 -15°; C4-C5-C6-O7 180°	4.8